Deprotonation enthalpy by substituent, computed (isolated molecules, 298.15 K, from a machine-learned potential, ±1.9 kJ/mol):

| substituent | molecule | product | deprotonation enthalpy (kJ/mol) |
| --- | --- | --- | --- |
| 4-cyanophenyl | N#Cc1ccc(C(O)CC(=O)CBr)cc1 | N#Cc1ccc(C(O)CC(=O)[CH-]Br)cc1 | 1402.8 |
| cyano | N#CC(O)CC(=O)CBr | N#CC(O)CC(=O)[CH-]Br | 1404.1 |
| mercapto | O=C(CBr)CC(O)S | O=C([CH-]Br)CC(O)S | 1424.4 |
| acetamido | CC(=O)NC(O)CC(=O)CBr | CC(=O)NC(O)CC(=O)[CH-]Br | 1425.1 |
| phenoxy | O=C(CBr)CC(O)Oc1ccccc1 | O=C([CH-]Br)CC(O)Oc1ccccc1 | 1428.2 |
| ethynyl | C#CC(O)CC(=O)CBr | C#CC(O)CC(=O)[CH-]Br | 1440.2 |
| vinyl | C=CC(O)CC(=O)CBr | C=CC(O)CC(=O)[CH-]Br | 1447.9 |
| H | O=C(CBr)CCO | O=C([CH-]Br)CCO | 1452.4 |